Distorted molecules: calculated positions (Å) and forces (kcal/mol/Å, ±0.2); atoms in the order of the SMILES, hydrogens last

C[Si](C)(C)C[C@H](Br)c1ccc(F)cc1

Energy above the relaxed shape: 47.6 kcal/mol

atom x y z Fx Fy Fz
C1 1.856 -0.220 -0.503 28.1 41.4 167.1
Si2 0.996 1.285 0.419 80.8 -8.2 -2.6
C3 0.476 2.572 -0.787 -22.4 -84.0 -66.6
C4 2.351 2.109 1.513 -6.3 -31.8 26.0
C5 -0.279 0.737 1.567 -58.5 61.6 -16.0
C6 -1.577 0.362 0.919 -32.9 35.4 -22.3
Br7 -2.972 0.041 2.281 -1.7 0.5 3.4
C8 -1.483 -0.839 0.051 -31.0 72.5 -53.4
C9 -0.994 -1.971 0.517 33.8 -80.7 44.7
C10 -0.785 -3.076 -0.304 24.5 -74.9 59.4
C11 -1.059 -3.021 -1.604 -12.0 7.9 -68.3
F12 -0.907 -4.055 -2.484 2.5 7.8 24.1
C13 -1.528 -1.842 -2.157 -37.9 45.7 -36.8
C14 -1.812 -0.721 -1.341 39.2 -66.3 25.1
H15 2.265 -0.955 0.275 -18.8 20.8 -21.6
H16 2.675 0.194 -0.917 59.9 26.6 -48.4
H17 1.194 -0.639 -1.061 -84.5 -65.1 -91.2
H18 0.065 3.398 -0.343 -29.8 47.2 21.3
H19 -0.295 2.000 -1.517 32.5 37.9 34.1
H20 1.305 2.864 -1.422 4.3 0.9 -0.8
H21 2.734 1.363 2.303 -18.8 25.3 -19.9
H22 1.979 3.028 2.015 8.1 -13.3 -6.1
H23 3.247 2.315 0.949 4.3 9.6 -9.2
H24 -0.496 1.540 2.275 0.8 10.0 -4.4
H25 -0.002 0.012 2.199 33.5 -71.0 46.5
H26 -2.022 1.245 0.324 17.4 -32.1 21.0
H27 -0.738 -2.160 1.579 -7.2 14.3 -16.1
H28 -0.452 -4.093 0.143 -10.7 45.8 -17.5
H29 -1.818 -1.765 -3.260 15.9 -8.8 39.2
H30 -2.141 0.181 -1.757 -13.1 25.0 -10.7

CC#C/C(C[C@H]1CO1)=N/O

Energy above the relaxed shape: 82.3 kcal/mol

atom x y z Fx Fy Fz
C1 1.561 -3.261 -0.260 -107.2 -40.5 -40.1
C2 0.721 -2.133 0.165 60.8 -86.1 -38.3
C3 0.041 -1.254 0.527 -80.4 106.2 19.5
C4 -0.832 -0.071 0.777 69.2 -110.5 -136.3
C5 -1.289 0.796 -0.358 173.8 -30.8 -39.7
C6 -0.083 1.937 -0.321 -170.6 -7.4 10.7
C7 0.924 2.081 -1.237 87.4 -69.6 -62.7
O8 -0.218 2.702 -1.699 1.2 3.5 29.1
N9 -1.113 0.080 1.945 68.1 -119.8 84.4
O10 -1.744 1.123 2.072 -147.2 182.0 144.4
H11 2.214 -2.998 -0.999 46.0 23.5 -38.1
H12 0.878 -4.141 -0.928 39.4 53.9 56.7
H13 2.046 -3.654 0.566 20.0 -27.7 30.4
H14 -2.157 1.197 -0.081 -80.4 43.3 4.6
H15 -1.138 0.288 -1.382 -20.1 16.3 41.3
H16 -0.381 2.580 0.498 25.0 8.0 0.7
H17 1.244 1.099 -1.792 -12.5 41.4 18.1
H18 1.789 2.650 -0.958 6.2 14.0 -3.1
H19 -2.038 1.177 3.093 21.4 0.5 -81.4

C/C(F)=C/C(F)(F)F

Energy above the relaxed shape: 94.0 kcal/mol

atom x y z Fx Fy Fz
C1 -1.227 1.236 0.220 -270.7 218.8 -8.0
C2 -0.679 0.057 0.084 66.4 -135.2 -70.5
F3 -1.588 -0.987 -0.404 61.1 56.2 42.4
C4 0.684 0.053 0.010 -25.0 -140.0 16.2
C5 1.515 -1.251 0.002 -32.5 -18.2 -56.8
F6 0.683 -2.279 -0.533 34.0 24.7 56.0
F7 2.152 -1.547 1.200 -35.2 3.3 -54.8
F8 2.442 -1.193 -0.987 7.3 9.5 30.9
H9 -0.855 2.219 0.547 20.6 -28.7 1.7
H10 -2.460 1.295 0.747 83.2 -20.7 -9.8
H11 -2.048 1.706 -0.760 65.6 -38.2 36.4
H12 1.326 0.817 0.160 25.2 68.4 16.2

C=C(C)C(=C)/C=C/F

Energy above the relaxed shape: 257.6 kcal/mol

atom x y z Fx Fy Fz
C1 -1.592 1.254 0.274 127.3 -23.4 -172.0
C2 -0.258 0.753 0.443 -183.0 -1.6 106.6
C3 0.048 0.232 1.949 -191.6 827.0 -201.2
C4 0.358 0.224 -0.659 -42.5 -154.2 97.5
C5 1.045 0.934 -1.342 122.7 231.5 -185.4
C6 0.542 -1.198 -0.756 8.2 -137.7 -6.0
C7 -0.285 -2.114 -0.083 125.6 -31.4 -145.4
F8 -0.152 -3.541 -0.591 -13.0 86.3 48.2
H9 -1.827 1.641 -1.035 17.6 -34.9 87.4
H10 -2.184 1.873 0.757 -59.8 48.9 80.0
H11 0.987 0.983 1.981 -21.4 -40.2 11.9
H12 0.354 -0.438 2.003 310.1 -771.0 86.2
H13 -0.527 0.912 2.363 -80.6 27.3 84.0
H14 1.064 2.053 -1.595 -19.3 -21.3 51.2
H15 1.572 0.733 -2.193 38.2 -56.4 -42.1
H16 1.466 -1.788 -1.443 -70.3 51.8 42.4
H17 -0.972 -1.858 0.593 -68.2 -0.7 56.8

C[S@](=O)[C@H](Cl)CC1CCC1

Energy above the relaxed shape: 126.6 kcal/mol

atom x y z Fx Fy Fz
C1 -2.655 0.261 2.994 -92.8 173.0 -71.0
S2 -1.583 1.305 2.031 -43.7 97.4 -77.8
O3 -2.502 1.837 0.717 63.6 -48.7 89.0
C4 -0.443 0.093 1.422 22.7 50.0 -69.2
Cl5 0.476 -0.549 2.742 8.0 -5.7 -2.7
C6 0.437 0.853 0.139 -50.5 101.9 144.2
C7 1.181 -0.016 -0.578 95.0 -119.6 -141.4
C8 2.006 0.429 -1.959 -92.7 -148.7 49.9
C9 1.638 -1.144 -2.657 -21.8 101.0 133.0
C10 0.515 -1.106 -1.470 -71.1 -36.8 -50.5
H11 -3.396 1.015 3.379 9.2 -36.0 -9.5
H12 -2.811 -0.345 2.239 -60.0 -80.4 -71.6
H13 -2.049 -0.110 3.578 123.0 -87.4 154.3
H14 -1.037 -0.573 0.868 -14.9 -40.5 -5.8
H15 1.134 1.580 0.767 -33.8 -22.9 -34.2
H16 -0.261 1.399 -0.506 -5.3 2.0 16.1
H17 1.875 -0.591 -0.049 29.7 -12.1 32.3
H18 1.359 1.033 -2.397 -52.0 71.7 -54.9
H19 2.963 0.606 -1.998 113.4 35.9 7.6
H20 1.546 -1.058 -3.657 -35.9 6.0 -71.9
H21 2.425 -1.799 -2.511 33.7 -31.3 23.0
H22 -0.567 -0.674 -1.902 63.5 -25.1 21.4
H23 0.258 -2.196 -1.055 12.6 56.2 -10.4

C#C/C=C/C(=C)c1ccco1

Energy above the relaxed shape: 6.5 kcal/mol

atom x y z Fx Fy Fz
C1 -2.429 -1.313 -3.563 -30.4 -17.7 -43.5
C2 -1.757 -0.917 -2.668 29.3 16.7 43.1
C3 -0.938 -0.471 -1.592 -9.9 18.2 28.6
C4 -1.438 0.159 -0.478 -18.5 -15.6 -28.0
C5 -0.675 0.705 0.655 9.8 -35.7 -43.8
C6 -1.268 1.557 1.451 -4.5 37.2 49.9
C7 0.706 0.290 0.829 21.6 -13.4 8.7
C8 1.429 -0.853 0.530 -11.7 27.1 8.1
C9 2.716 -0.702 1.082 15.3 33.1 29.2
C10 2.692 0.554 1.716 19.7 -66.7 -25.5
O11 1.513 1.108 1.580 -36.5 23.1 -9.4
H12 -3.016 -1.652 -4.386 2.1 1.4 4.3
H13 0.128 -0.598 -1.678 3.5 -1.8 -3.6
H14 -2.550 0.291 -0.448 26.5 -0.3 2.7
H15 -0.728 1.997 2.292 -4.1 -3.7 -6.9
H16 -2.293 1.852 1.348 -6.7 -0.1 -6.3
H17 1.044 -1.693 0.032 -7.4 -18.4 -12.4
H18 3.540 -1.413 1.117 -8.9 8.3 -4.5
H19 3.433 1.106 2.227 10.7 8.5 9.5

CP(C)(=O)c1ccc(C2CC2)o1

Energy above the relaxed shape: 23.9 kcal/mol

atom x y z Fx Fy Fz
C1 -0.221 1.194 2.701 -0.8 0.4 -0.1
P2 0.056 2.148 1.201 -0.4 0.4 0.3
C3 1.838 2.121 0.973 0.7 -0.2 0.1
O4 -0.560 3.486 1.187 0.1 -0.4 -0.1
C5 -0.577 1.113 -0.111 0.3 -0.3 -0.1
C6 -1.492 1.368 -1.081 0.4 -0.6 0.3
C7 -1.605 0.172 -1.856 -0.2 0.1 -0.3
C8 -0.750 -0.730 -1.303 0.1 0.4 -0.5
C9 -0.421 -2.118 -1.629 1.7 -1.4 -3.4
C10 0.982 -2.627 -1.414 30.0 -63.5 -65.5
C11 -0.123 -3.097 -0.521 1.9 -3.3 -2.0
O12 -0.111 -0.176 -0.235 0.0 0.0 0.2
H13 0.246 1.708 3.539 0.1 0.0 0.1
H14 -1.293 1.125 2.877 0.5 0.1 -0.1
H15 0.198 0.194 2.605 0.1 -0.4 0.0
H16 2.084 2.672 0.068 -0.2 0.0 -0.1
H17 2.316 2.604 1.825 -0.1 0.1 0.0
H18 2.199 1.096 0.885 0.0 0.3 0.0
H19 -2.010 2.301 -1.209 -0.3 0.4 -0.2
H20 -2.236 -0.001 -2.710 0.1 0.1 0.2
H21 -0.954 -2.496 -2.488 -0.6 0.0 0.3
H22 1.693 -1.929 -1.003 4.3 -2.5 -3.6
H23 1.494 -3.523 -2.365 -38.4 70.4 74.1
H24 -0.149 -2.707 0.486 1.1 -0.3 0.2
H25 -0.487 -4.105 -0.639 -0.6 0.4 0.2

COc1ccc(/C=C/C(=O)COC(C)=O)cc1

Energy above the relaxed shape: 65.3 kcal/mol

atom x y z Fx Fy Fz
C1 -3.864 -0.261 -5.062 -103.8 37.5 -35.7
O2 -3.992 0.183 -3.788 20.4 11.3 68.1
C3 -2.842 0.080 -2.976 -106.2 43.5 35.5
C4 -1.659 -0.304 -3.411 83.6 -23.3 29.5
C5 -0.563 -0.335 -2.391 -60.3 -7.6 -102.3
C6 -0.796 0.090 -1.146 115.7 -21.8 38.7
C7 0.413 0.065 -0.200 20.7 -102.8 -280.8
C8 0.504 0.455 0.935 20.5 80.7 238.2
C9 1.757 0.375 1.788 -3.6 -34.8 -66.5
O10 2.741 -0.176 1.303 -14.7 19.7 30.7
C11 1.640 0.952 3.150 49.7 -101.1 33.1
O12 2.876 0.699 3.862 17.7 36.6 -23.7
C13 3.207 -0.579 4.124 -31.7 24.4 42.6
C14 4.609 -0.704 4.634 -46.1 -62.6 45.8
O15 2.328 -1.382 4.226 -4.5 -35.1 -14.1
C16 -1.996 0.491 -0.748 -105.2 38.8 20.9
C17 -3.092 0.523 -1.606 55.5 -23.6 -34.8
H18 -4.936 -0.175 -5.555 50.1 -1.1 21.4
H19 -3.613 -1.231 -5.110 23.7 -83.8 -4.0
H20 -3.203 0.311 -5.607 34.7 31.1 -32.4
H21 -1.559 -0.642 -4.435 11.9 1.0 6.0
H22 0.354 -0.677 -2.783 25.2 -5.7 3.9
H23 1.395 -0.388 -0.736 -52.2 23.5 30.7
H24 -0.356 0.865 1.422 -10.7 7.7 10.5
H25 1.580 1.952 3.060 -14.4 78.8 2.6
H26 0.883 0.433 3.734 -13.8 9.4 -7.8
H27 5.191 -0.753 3.787 44.0 1.0 -35.5
H28 4.623 -1.725 5.215 5.3 47.7 -27.0
H29 4.815 0.114 5.296 7.8 8.4 1.5
H30 -2.141 0.873 0.256 -0.1 -3.2 1.0
H31 -4.043 0.872 -1.314 -19.4 5.3 3.9